## Calculated conformers (gas phase, atoms numbered as in the SMILES, hydrogens last, ±0.004 eV)

### S[C@H]1CCC[C@@H]2CCC[C@H]21

| conformer | shape | energy above the lowest (eV) |
| --- | --- | --- |
| 1 | H11-S1-C2-C3 -60°; S1 on C2 axial; C7 on C6 equatorial; C9 on C10 equatorial | 0.000 |
| 2 | H11-S1-C2-C3 63°; S1 on C2 axial; C7 on C6 equatorial; C9 on C10 equatorial | 0.008 |
| 3 | H11-S1-C2-C3 169° | 0.243 |

### N#C[C@]1(CO)CCS[C@@H](NC(=O)N[C@H]2CCCCN2)CC1

| conformer | shape | energy above the lowest (eV) |
| --- | --- | --- |
| 1 | C2-C3-C4-O5 58°; C3-C4-O5-H24 -69°; S8-C9-N10-C11 -147°; C9-N10-C11-O12 -8°; N10-C11-N13-C14 168°; N13 on C14 equatorial | 0.000 |
| 2 | C2-C3-C4-O5 -61°; C3-C4-O5-H24 72°; S8-C9-N10-C11 -84°; C9-N10-C11-O12 -162°; N10-C11-N13-C14 173°; N13 on C14 axial | 0.056 |
| 3 | C2-C3-C4-O5 176°; C3-C4-O5-H24 77°; S8-C9-N10-C11 58°; C9-N10-C11-O12 10°; N10-C11-N13-C14 -19°; N13 on C14 equatorial; hydrogen bond N10-H···N19 2.05 Å | 0.075 |
| 4 | C2-C3-C4-O5 65°; C3-C4-O5-H24 76°; S8-C9-N10-C11 47°; C9-N10-C11-O12 11°; N10-C11-N13-C14 31°; N13 on C14 equatorial; hydrogen bond N10-H···N19 2.03 Å | 0.150 |
| 5 | C2-C3-C4-O5 178°; C3-C4-O5-H24 -180°; S8-C9-N10-C11 -78°; C9-N10-C11-O12 -16°; N10-C11-N13-C14 166°; N13 on C14 axial | 0.186 |

### N#C[C@]1(CO)CCS[C@@H](NC(=O)N[C@@H]2CCCCN2)CC1

| conformer | shape | energy above the lowest (eV) |
| --- | --- | --- |
| 1 | C2-C3-C4-O5 -64°; C3-C4-O5-H24 157°; S8-C9-N10-C11 -140°; C9-N10-C11-O12 -12°; N10-C11-N13-C14 171°; N13 on C14 axial | 0.000 |
| 2 | C2-C3-C4-O5 -178°; C3-C4-O5-H24 28°; S8-C9-N10-C11 -98°; C9-N10-C11-O12 0°; N10-C11-N13-C14 -27°; N13 on C14 equatorial; hydrogen bond N10-H···N19 2.04 Å | 0.013 |
| 3 | C2-C3-C4-O5 60°; C3-C4-O5-H24 76°; S8-C9-N10-C11 -96°; C9-N10-C11-O12 -5°; N10-C11-N13-C14 -29°; N13 on C14 equatorial; hydrogen bond N10-H···N19 2.05 Å | 0.053 |
| 4 | C2-C3-C4-O5 179°; C3-C4-O5-H24 179°; S8-C9-N10-C11 -142°; C9-N10-C11-O12 -10°; N10-C11-N13-C14 168°; N13 on C14 axial | 0.080 |
| 5 | C2-C3-C4-O5 60°; C3-C4-O5-H24 -169°; S8-C9-N10-C11 -168°; C9-N10-C11-O12 -155°; N10-C11-N13-C14 170°; N13 on C14 axial | 0.172 |

### N#Cc1nonc1Cc1ccc(S(=O)(=O)Nc2ccncn2)cn1

| conformer | shape | energy above the lowest (eV) |
| --- | --- | --- |
| 1 | N6-C7-C8-C9 -134°; C7-C8-C9-C10 -121°; C11-C12-S13-O14 -127°; C12-S13-N16-C17 -52°; S13-N16-C17-C18 -31° | 0.000 |
| 2 | N6-C7-C8-C9 -124°; C7-C8-C9-C10 71°; C11-C12-S13-O14 43°; C12-S13-N16-C17 -52°; S13-N16-C17-C18 -33° | 0.008 |
| 3 | N6-C7-C8-C9 -101°; C7-C8-C9-C10 140°; C11-C12-S13-O14 26°; C12-S13-N16-C17 -61°; S13-N16-C17-C18 -38° | 0.015 |
| 4 | N6-C7-C8-C9 -103°; C7-C8-C9-C10 143°; C11-C12-S13-O14 -155°; C12-S13-N16-C17 -61°; S13-N16-C17-C18 -38° | 0.020 |
| 5 | N6-C7-C8-C9 -147°; C7-C8-C9-C10 -129°; C11-C12-S13-O14 -153°; C12-S13-N16-C17 -57°; S13-N16-C17-C18 172° | 0.028 |